Conformers of CC(C)NC(=O)[C@@H]1CCCN[C@@H]1OC(F)(F)F, computed (isolated molecules, atoms numbered as in the SMILES, hydrogens last, machine-learned potential, ±0.4 kJ/mol)

| conformer | shape | ΔE (kJ/mol) |
| --- | --- | --- |
| 1 | C1-C2-N4-C5 80°; C2-N4-C5-O6 -1°; N4-C5-C7-C8 97°; N11-C12-O13-C14 99°; C12-O13-C14-F15 65°; C5 on C7 axial; O13 on C12 equatorial; hydrogen bond N4-H···N11 2.09 Å | 0.00 |
| 2 | C1-C2-N4-C5 -161°; C2-N4-C5-O6 8°; N4-C5-C7-C8 -125°; N11-C12-O13-C14 60°; C12-O13-C14-F15 -84°; C5 on C7 axial; O13 on C12 equatorial; hydrogen bond N11-H···O6 2.26 Å | 4.47 |
| 3 | C1-C2-N4-C5 -161°; C2-N4-C5-O6 8°; N4-C5-C7-C8 170°; N11-C12-O13-C14 101°; C12-O13-C14-F15 -175°; C5 on C7 axial; O13 on C12 equatorial; hydrogen bond N4-H···O13 1.99 Å | 7.52 |
| 4 | C1-C2-N4-C5 157°; C2-N4-C5-O6 5°; N4-C5-C7-C8 165°; N11-C12-O13-C14 127°; C12-O13-C14-F15 59°; C5 on C7 axial; O13 on C12 equatorial; hydrogen bond N4-H···O13 2.00 Å | 8.60 |